Bonds broken and formed (calculated, gas phase, 298.15 K, bond dissociation enthalpies in kJ/mol, from a machine-learned potential, ±1.8 kJ/mol)

C=CCC=O + hydrogen peroxide, OO → O=CCO + vinyl alcohol, C=CO; broken C-C in C=CCC=O 388.1, O-O in hydrogen peroxide, OO 209.5; formed C-O in O=CCO 369.5, C-O in vinyl alcohol, C=CO 458.8; ΔH 597.6 - 828.3 = -230.7 kJ/mol